Computed geometry and vibrations (isolated molecules, Å, at the energy minimum)

CSc1cc(Cl)no1, C4H4ClNOS:

Vibrational wavenumbers, cm⁻¹: 15, 129, 155, 184, 256, 338, 398, 426, 575, 628, 676, 733, 771, 920, 976, 985, 990, 1003, 1090, 1225, 1364, 1396, 1464, 1473, 1490, 1574, 3068, 3167, 3172, 3295
Zero-point energy: 203.0 kJ/mol
Entropy at 298.15 K (vibrations below 60 cm^-1 counted as 60): 375.4 J/(mol K)
Rotational constants (GHz): 5.561, 0.694, 0.620

12
C4H4ClNOS
C 2.0001 -1.3196 0.3373
C -2.0850 0.8594 -0.4466
N -1.9558 -0.4294 -0.6173
O -0.6197 -0.6868 -0.2717
C -0.0256 0.4653 0.0854
Cl -3.5820 1.6066 -0.7590
H 3.0447 -1.4335 0.6138
H 1.8597 -1.6066 -0.6996
H 1.3786 -1.9280 0.9858
C -0.9049 1.5000 -0.0030
H -0.7492 2.5405 0.2072
S 1.6392 0.4322 0.5676

FC[C@@H]1CC[C@@H]1c1ccccc1, C11H13F:

Vibrational wavenumbers, cm⁻¹: 34, 74, 110, 140, 193, 205, 277, 332, 410, 416, 457, 497, 613, 627, 666, 712, 749, 780, 848, 861, 901, 918, 933, 942, 972, 989, 1005, 1006, 1020, 1051, 1052, 1073, 1102, 1120, 1160, 1173, 1199, 1212, 1236, 1243, 1254, 1268, 1276, 1309, 1322, 1351, 1362, 1376, 1434, 1481, 1491, 1506, 1522, 1534, 1629, 1654, 3044, 3053, 3069, 3074, 3084, 3114, 3122, 3138, 3164, 3179, 3188, 3196, 3208
Zero-point energy: 560.5 kJ/mol
Entropy at 298.15 K (vibrations below 60 cm^-1 counted as 60): 423.2 J/(mol K)
Rotational constants (GHz): 1.719, 0.586, 0.508

25
C11H13F
F 2.7609 1.8051 1.2927
C -1.0042 -3.2477 0.4760
H 2.0264 1.3479 -1.1929
H -1.1141 1.8229 0.7963
H -1.2177 -4.2547 0.8045
C 0.4698 2.7664 -0.3855
C 1.7287 0.9658 0.8830
C 0.1308 -2.9856 -0.2869
C -1.8607 -2.2067 0.8088
C -1.5826 -0.9083 0.3880
C 0.4006 -1.6911 -0.7099
H 0.5220 3.3011 -1.3316
H 1.2826 -1.4937 -1.3073
H 2.1243 -0.0480 0.8459
H -2.7465 -2.4016 1.3971
H -0.2214 0.7904 -1.9361
C -0.8544 1.9832 -0.2492
C -0.1344 0.7553 -0.8478
H -2.2583 -0.1057 0.6511
H 0.7523 3.4383 0.4215
H 0.9486 1.0107 1.6447
H -1.7285 2.3599 -0.7749
C 1.2233 1.4198 -0.4606
C -0.4496 -0.6335 -0.3737
H 0.8019 -3.7902 -0.5529

O[C@@H](C[C@H]1CO1)[C@@H](O)Oc1ccccc1, C11H14O4:

Vibrational wavenumbers, cm⁻¹: 30, 43, 67, 73, 88, 116, 164, 226, 237, 257, 288, 347, 387, 406, 419, 442, 513, 520, 526, 592, 613, 649, 703, 753, 766, 801, 836, 844, 869, 889, 907, 948, 964, 979, 998, 1015, 1027, 1047, 1066, 1090, 1101, 1109, 1118, 1163, 1171, 1172, 1180, 1199, 1230, 1265, 1277, 1293, 1307, 1326, 1328, 1361, 1368, 1402, 1430, 1460, 1469, 1472, 1493, 1533, 1536, 1639, 1652, 3050, 3056, 3073, 3106, 3112, 3157, 3184, 3192, 3204, 3207, 3212, 3228, 3761, 3818
Zero-point energy: 627.5 kJ/mol
Entropy at 298.15 K (vibrations below 60 cm^-1 counted as 60): 499.0 J/(mol K)
Rotational constants (GHz): 1.744, 0.233, 0.228

29
C11H14O4
H -4.2487 -0.6191 -0.6488
H -1.5980 -0.9333 -2.1730
H -0.8740 2.0657 -0.3037
O -0.1577 1.6309 -0.7824
O -2.2637 0.5979 0.6889
C 4.5268 0.8366 1.6013
H 4.6212 1.4736 -0.4431
C 1.8050 0.4854 1.1325
H -2.3869 0.6193 -1.8725
H 4.0979 0.1669 3.5984
C 3.6919 0.3859 2.6208
H -5.0864 -2.2078 -2.4021
C -3.5287 -1.0951 -1.3034
C -0.1044 0.3287 -0.2973
H 1.6763 -0.1497 3.1670
C -4.0238 -2.0236 -2.3151
C -1.4960 -0.2657 -0.1435
C 3.9859 1.1132 0.3538
H -1.4026 -1.2544 0.3118
H 5.5828 0.9740 1.7810
C 2.3364 0.2083 2.3901
H -3.4371 -2.1871 -3.2105
C 2.6241 0.9480 0.1076
H -1.8727 0.5688 1.5666
C -2.2211 -0.3804 -1.4680
O 0.4577 0.2657 1.0001
H 0.5069 -0.2502 -0.9918
H 2.2146 1.2083 -0.8554
O -3.4259 -2.5108 -1.1092

C[C@@H](Cc1ccco1)OC(=O)CF, C9H11FO3:

Vibrational wavenumbers, cm⁻¹: 23, 45, 66, 78, 108, 134, 152, 235, 258, 283, 304, 354, 407, 451, 542, 593, 610, 640, 726, 742, 768, 822, 844, 877, 894, 905, 924, 950, 974, 1025, 1046, 1049, 1092, 1118, 1139, 1171, 1183, 1229, 1242, 1250, 1276, 1292, 1337, 1379, 1392, 1421, 1434, 1439, 1478, 1491, 1496, 1507, 1551, 1643, 1827, 3049, 3066, 3068, 3084, 3121, 3125, 3131, 3139, 3255, 3267, 3293
Zero-point energy: 501.3 kJ/mol
Entropy at 298.15 K (vibrations below 60 cm^-1 counted as 60): 472.2 J/(mol K)
Rotational constants (GHz): 1.197, 0.548, 0.431

24
C9H11FO3
H -0.1302 -1.4179 1.8126
C -1.2899 2.3022 1.8852
H -0.2732 -2.2840 -1.1180
H -1.3243 -0.1901 -1.5762
C -0.4165 2.6327 0.9058
C -0.2132 -2.1748 1.0346
O 1.0795 -0.8820 -0.4532
H 3.4716 -0.2758 -1.0459
F 3.1960 0.5718 -2.8494
C -1.8225 1.0226 1.5216
O 0.8519 -0.7796 -2.6987
C 1.4462 -0.5204 -1.6905
H 0.2119 3.4865 0.7350
H 2.5026 1.2135 -1.0730
H -2.5539 0.4410 2.0546
H 0.6182 -2.8697 1.1298
H -1.5300 2.8936 2.7504
H -1.1430 -2.7234 1.1789
C -1.2305 0.6746 0.3507
C -0.2048 -1.5332 -0.3314
C -1.3272 -0.5124 -0.5359
C 2.7209 0.2850 -1.6004
H -2.2756 -1.0158 -0.3473
O -0.3639 1.6554 -0.0395

O=S(=O)(Nc1ccccc1)[C@@H]1C[C@@H]2CCC[C@@H]2CN1, C14H20N2O2S:

Vibrational wavenumbers, cm⁻¹: 26, 47, 56, 66, 116, 134, 151, 173, 197, 227, 254, 276, 310, 327, 341, 349, 415, 418, 427, 468, 500, 532, 549, 597, 606, 624, 637, 662, 671, 706, 764, 795, 806, 809, 839, 848, 873, 899, 904, 910, 921, 933, 951, 971, 985, 1005, 1011, 1019, 1029, 1046, 1050, 1056, 1080, 1104, 1114, 1159, 1166, 1173, 1183, 1187, 1198, 1220, 1231, 1240, 1250, 1263, 1284, 1301, 1307, 1313, 1327, 1335, 1338, 1350, 1353, 1366, 1384, 1392, 1404, 1420, 1443, 1486, 1495, 1496, 1503, 1508, 1513, 1524, 1533, 1642, 1651, 2948, 2961, 3032, 3039, 3051, 3055, 3063, 3069, 3076, 3088, 3098, 3114, 3123, 3173, 3188, 3197, 3210, 3230, 3509, 3571
Zero-point energy: 875.1 kJ/mol
Entropy at 298.15 K (vibrations below 60 cm^-1 counted as 60): 540.5 J/(mol K)
Rotational constants (GHz): 0.422, 0.372, 0.245

39
C14H20N2O2S
C 2.8922 -2.3694 -0.6768
H -1.6924 3.2291 0.0213
S -1.7075 -2.3064 -0.4454
H 1.7848 1.5229 0.1348
H 1.0706 -3.3369 -1.3011
N -0.5513 -2.5869 0.6881
C -0.6746 0.1571 -1.1413
H -0.1170 3.0019 1.7670
H -0.9216 -2.3679 1.6027
H 0.1787 -0.0688 -0.5021
H -3.0195 -0.5356 1.1032
N -2.2153 -0.0298 0.7498
H -0.0096 1.2604 1.5700
C -1.9066 -0.5292 -0.5774
H 1.6691 3.2661 0.2307
H 4.5569 -1.3256 0.1933
C 1.4343 -1.4660 1.5018
C 3.5124 -1.5839 0.2896
C -2.5221 1.4029 0.7217
C -0.0853 2.2029 1.0276
C 1.5523 -2.7190 -0.5596
C 2.7802 -1.1423 1.3859
C 1.0950 2.3613 0.0398
H 0.2836 3.4174 -1.6806
O -2.9149 -2.7943 0.1441
H 3.4580 -2.7274 -1.5252
H 3.2497 -0.5356 2.1473
C 0.4635 2.3877 -1.3674
C 0.8192 -2.2497 0.5272
C -0.8745 1.6716 -1.1946
H -1.5842 1.9168 -1.9886
O -1.2364 -2.7904 -1.7003
H -2.7434 1.7166 1.7423
H -0.4570 -0.2372 -2.1334
H 1.0967 1.9186 -2.1207
H -3.4126 1.6048 0.1099
C -1.3557 2.1986 0.1622
H 0.8519 -1.0997 2.3376
H -2.7475 -0.4349 -1.2835

N#Cc1ccc(C(CO)CO)cc1, C10H11NO2:

Vibrational wavenumbers, cm⁻¹: 31, 59, 114, 119, 165, 182, 214, 274, 282, 300, 352, 407, 409, 442, 508, 549, 564, 585, 640, 653, 741, 796, 814, 858, 878, 899, 930, 980, 985, 1012, 1037, 1044, 1103, 1124, 1137, 1192, 1206, 1220, 1225, 1246, 1303, 1325, 1341, 1360, 1395, 1398, 1425, 1444, 1469, 1509, 1522, 1547, 1606, 1659, 2281, 3000, 3022, 3037, 3087, 3103, 3174, 3202, 3209, 3216, 3755, 3809
Zero-point energy: 511.2 kJ/mol
Entropy at 298.15 K (vibrations below 60 cm^-1 counted as 60): 453.6 J/(mol K)
Rotational constants (GHz): 1.872, 0.412, 0.388

24
C10H11NO2
H 0.5014 -0.0218 -2.3799
H 2.9864 1.1257 1.3806
C -0.0895 -0.4733 -1.5930
O 1.2917 0.8183 2.5240
N -3.8786 -3.4603 -1.5375
O -0.0987 2.5554 0.8253
C -2.9949 -2.7648 -1.2603
C -0.5327 -0.8184 0.7440
H -0.2929 -0.6328 1.7806
C -1.1427 -1.3066 -1.9316
H 0.5527 2.3592 -1.1336
C 0.9057 2.1884 -0.1141
H -1.3790 -1.5053 -2.9666
H -0.8834 2.0310 0.6418
H 0.8035 1.6276 2.3348
C 1.3688 0.7361 0.0445
C 0.2328 -0.2149 -0.2564
C -1.5914 -1.6574 0.4160
H -2.1776 -2.1242 1.1942
C -1.9012 -1.9012 -0.9207
H 2.1321 0.5847 -0.7263
H 2.3716 -0.5252 1.4769
H 1.7420 2.8606 0.0743
C 2.0741 0.5191 1.3831